Computed dissociation curves (gas phase, molecules kept rigid in the shapes that they have in contact, zero with the same shapes far apart, machine-learned potential, ±0.4 kJ/mol)

N=C(N)CO and CO, N···H:

| distance (Å) | interaction energy (kJ/mol) |
| --- | --- |
| 1.52 | -28.5 |
| 1.72 | -50.1 |
| 1.92 | -55.1 |
| 2.12 | -52.1 |
| 2.32 | -45.8 |
| 2.62 | -34.8 |
| 2.92 | -24.9 |
| 3.42 | -13.3 |
| 3.92 | -6.8 |
| 4.92 | -1.9 |
| 5.92 | -0.6 |
| 7.92 | -0.2 |

FCCl and Br, Cl···Br:

| distance (Å) | interaction energy (kJ/mol) |
| --- | --- |
| 3.45 | -4.0 |
| 3.65 | -9.6 |
| 3.85 | -10.8 |
| 4.05 | -10.1 |
| 4.25 | -8.7 |
| 4.55 | -6.4 |
| 4.85 | -4.5 |
| 5.35 | -2.4 |
| 5.85 | -1.3 |
| 6.85 | -0.3 |
| 7.85 | -0.1 |
| 9.85 | 0.0 |